# Calculated tautomeric equilibria (isolated molecules, 298.15 K, ±0.02 eV)

tautomer A	tautomer B	ΔH (A to B) (eV)	ΔG (A to B) (eV)	B at equilibrium (%)
CC(O)=CN=C(O)OCC(F)(F)F	CC(=O)CNC(=O)OCC(F)(F)F	-1.030	-1.074	>99
CC(=O)CN=C(O)OCC(F)(F)F	CC(=O)CNC(=O)OCC(F)(F)F	-0.846	-0.911	>99
C=C(O)CNC(=O)OCC(F)(F)F	CC(=O)CNC(=O)OCC(F)(F)F	-0.570	-0.609	>99
C=C(O)CN=C(O)OCC(F)(F)F	CC(=O)CNC(=O)OCC(F)(F)F	-1.374	-1.418	>99
CC(=O)CN=C(O)OCCO	CC(=O)CNC(=O)OCCO	-0.841	-0.893	>99
CC(O)=CNC(=O)OCCO	CC(=O)CNC(=O)OCCO	-0.351	-0.414	>99
CC(O)=CN=C(O)OCCO	CC(=O)CNC(=O)OCCO	-1.111	-1.128	>99
C=C(O)CN=C(O)OCCO	CC(=O)CNC(=O)OCCO	-1.407	-1.477	>99
CC(O)=CN=C(O)OCCc1ccccc1	CC(=O)CNC(=O)OCCc1ccccc1	-1.106	-1.109	>99
C=C(O)CNC(=O)OCCc1ccccc1	CC(=O)CNC(=O)OCCc1ccccc1	-0.483	-0.505	>99
CC(O)=CNC(=O)OCCc1ccccc1	CC(=O)CNC(=O)OCCc1ccccc1	-0.360	-0.385	>99
C=C(O)CN=C(O)OCCc1ccccc1	CC(=O)CNC(=O)OCCc1ccccc1	-1.363	-1.421	>99
C=C(O)CN=C(O)OCCl	CC(=O)CNC(=O)OCCl	-1.275	-1.343	>99
CC(=O)CN=C(O)OCCl	CC(=O)CNC(=O)OCCl	-0.757	-0.842	>99
CC(O)=CN=C(O)OCCl	CC(=O)CNC(=O)OCCl	-0.943	-1.010	>99
C=C(O)CNC(=O)OCCl	CC(=O)CNC(=O)OCCl	-0.482	-0.554	>99